# Computed bonds broken and formed (isolated molecules, 298.15 K, bond dissociation enthalpies in kJ/mol, ±2 kJ/mol)

CC(=O)NC=CCS + hydrogen, [H][H] → acetamide, CC(N)=O + C=CCS: ΔH -34.9 kJ/mol
  broken: N-C in CC(=O)NC=CCS 462.8, H-H in hydrogen, [H][H] 435.4
  formed: N-H in acetamide, CC(N)=O 466.9, C-H in C=CCS 466.2

CC(=O)OC=CCS + chloromethane, CCl → COC=CCS + acetyl chloride, CC(=O)Cl: ΔH 49.8 kJ/mol
  broken: O-C in CC(=O)OC=CCS 304.1, C-Cl in chloromethane, CCl 349.7
  formed: O-C in COC=CCS 251.6, C-Cl in acetyl chloride, CC(=O)Cl 352.4